Computed vibrations of CS(=O)(=O)C#CCCC#N, C6H7NO2S (gas phase, harmonic)

Harmonic vibrations (cm^-1): 17, 26, 74, 99, 160, 203, 208, 288, 324, 348, 376, 400, 450, 488, 528, 572, 615, 786, 826, 894, 981, 981, 1003, 1040, 1086, 1196, 1218, 1253, 1359, 1362, 1374, 1399, 1457, 1460, 1480, 1483, 2275, 2301, 3062, 3066, 3076, 3113, 3129, 3168, 3183
Zero-point energy: 324 kJ/mol
Entropy at 298.15 K (vibrations below 60 cm^-1 counted as 60): 439.3 J/(mol K)
Rotational constants (GHz): 2.177, 0.587, 0.521